# Conformers (computed, gas phase, atoms numbered as in the SMILES, hydrogens last, ±0.1 kcal/mol)

## C=C[C@@]1(F)CCC[C@@H](S)C1

| conformer | shape | energy above the lowest (kcal/mol) |
| --- | --- | --- |
| 1 | C1-C2-C3-F4 0°; C7-C8-S9-H21 61°; C2 on C3 equatorial; F4 on C3 axial; S9 on C8 equatorial | 0.00 |
| 2 | C1-C2-C3-F4 0°; C7-C8-S9-H21 -61°; C2 on C3 equatorial; F4 on C3 axial; S9 on C8 equatorial | 0.31 |
| 3 | C1-C2-C3-F4 129°; C7-C8-S9-H21 60°; C2 on C3 equatorial; F4 on C3 axial; S9 on C8 equatorial | 0.75 |
| 4 | C1-C2-C3-F4 129°; C7-C8-S9-H21 -61°; C2 on C3 equatorial; F4 on C3 axial; S9 on C8 equatorial | 1.08 |
| 5 | C1-C2-C3-F4 -130°; C7-C8-S9-H21 -62°; C2 on C3 equatorial; F4 on C3 axial; S9 on C8 equatorial | 1.11 |

## C=C[C@@]1(F)CCC[C@H](S)C1

| conformer | shape | energy above the lowest (kcal/mol) |
| --- | --- | --- |
| 1 | C1-C2-C3-F4 1°; C7-C8-S9-H21 -64°; C2 on C3 axial; F4 on C3 equatorial; S9 on C8 equatorial | 0.00 |
| 2 | C1-C2-C3-F4 1°; C7-C8-S9-H21 179°; C2 on C3 axial; F4 on C3 equatorial; S9 on C8 equatorial | 0.21 |
| 3 | C1-C2-C3-F4 113°; C7-C8-S9-H21 -64°; C2 on C3 axial; F4 on C3 equatorial; S9 on C8 equatorial | 0.28 |
| 4 | C1-C2-C3-F4 0°; C7-C8-S9-H21 59°; C2 on C3 axial; F4 on C3 equatorial; S9 on C8 equatorial | 0.30 |
| 5 | C1-C2-C3-F4 -115°; C7-C8-S9-H21 -63°; C2 on C3 axial; F4 on C3 equatorial; S9 on C8 equatorial | 0.44 |